**Reaction energies, computed (gas phase, 298.15 K, from a machine-learned potential, ±0.8 kcal/mol)**

{"reaction": "O=C(O)C1CC(Br)OC1=O → O=C1CCC(Br)O1 + O=C=O (carbon dioxide)", "type": "loss of carbon dioxide", "reaction_enthalpy_kcal_per_mol": -9.0, "gibbs_energy_of_reaction_kcal_per_mol": -20.1}
{"reaction": "O=C(O)C1CC(C(F)(F)F)OC1=O + CN (methylamine) → CNC(=O)C1CC(C(F)(F)F)OC1=O + O (water)", "type": "condensation of the acid with methylamine", "reaction_enthalpy_kcal_per_mol": -11.1, "gibbs_energy_of_reaction_kcal_per_mol": -10.7}
{"reaction": "O=C(O)C1CC(Cc2ccccc2)OC1=O + ClCl (chlorine) → O=C(O)C1CC(Cc2cccc(Cl)c2)OC1=O + Cl (hydrogen chloride)", "type": "chlorination of the aromatic ring", "reaction_enthalpy_kcal_per_mol": -30.4, "gibbs_energy_of_reaction_kcal_per_mol": -29.0}